Vibrations, computed (gas phase, harmonic):

**O/N=C\c1ncc(C(F)F)c2onnc12, C7H4F2N4O2**

Harmonic vibrations (cm^-1): 30, 64, 93, 126, 161, 178, 225, 258, 296, 319, 362, 396, 473, 517, 547, 562, 586, 620, 659, 690, 725, 789, 824, 832, 886, 898, 953, 973, 1002, 1031, 1089, 1116, 1168, 1243, 1311, 1329, 1337, 1359, 1382, 1407, 1423, 1514, 1525, 1556, 1624, 1642, 1663, 3101, 3202, 3215, 3344
Zero-point energy: 314.8 kJ/mol
Entropy at 298.15 K (vibrations below 60 cm^-1 counted as 60): 455.6 J/(mol K)
Rotational constants (GHz): 0.940, 0.438, 0.307

**COCSC(=O)CN, C4H9NO2S**

Harmonic vibrations (cm^-1): 34, 58, 82, 124, 185, 209, 219, 280, 323, 372, 470, 495, 510, 700, 770, 892, 916, 928, 968, 1010, 1147, 1158, 1180, 1184, 1226, 1323, 1340, 1368, 1396, 1465, 1466, 1486, 1496, 1514, 1680, 1750, 3020, 3048, 3048, 3087, 3096, 3151, 3155, 3511, 3589
Zero-point energy: 361.5 kJ/mol
Entropy at 298.15 K (vibrations below 60 cm^-1 counted as 60): 415.8 J/(mol K)
Rotational constants (GHz): 3.416, 0.942, 0.828

**C#CC[C@H](C)[C@]1(C(C)C)Nc2nnc(C)nc2[C@@H]1C=C, C16H22N4**

Harmonic vibrations (cm^-1): 34, 52, 62, 82, 98, 105, 119, 125, 140, 179, 189, 202, 215, 239, 252, 266, 280, 304, 310, 327, 344, 353, 376, 380, 398, 409, 440, 443, 489, 510, 521, 563, 566, 622, 643, 652, 657, 665, 694, 755, 786, 825, 855, 874, 892, 916, 936, 946, 957, 970, 979, 987, 1011, 1013, 1027, 1038, 1047, 1067, 1097, 1109, 1118, 1124, 1152, 1179, 1191, 1218, 1224, 1257, 1276, 1296, 1312, 1331, 1348, 1360, 1362, 1369, 1379, 1387, 1394, 1406, 1423, 1425, 1440, 1454, 1474, 1489, 1490, 1494, 1496, 1502, 1506, 1517, 1520, 1522, 1614, 1643, 1691, 2174, 3028, 3031, 3036, 3038, 3042, 3045, 3052, 3070, 3103, 3104, 3108, 3109, 3118, 3123, 3132, 3133, 3154, 3165, 3165, 3252, 3462, 3616
Zero-point energy: 933.3 kJ/mol
Entropy at 298.15 K (vibrations below 60 cm^-1 counted as 60): 607.2 J/(mol K)
Rotational constants (GHz): 0.450, 0.290, 0.243

**C#CC[C@H](C)[C@@]1(C(C)C)Nc2nnc(C)nc2[C@H]1C=C, C16H22N4**

Harmonic vibrations (cm^-1): 33, 56, 75, 82, 95, 102, 122, 130, 166, 172, 187, 195, 228, 232, 244, 260, 289, 307, 320, 332, 342, 357, 368, 398, 399, 411, 440, 468, 496, 512, 550, 562, 598, 620, 646, 652, 663, 694, 718, 759, 778, 820, 860, 870, 898, 915, 938, 945, 947, 956, 971, 990, 1011, 1017, 1018, 1034, 1047, 1067, 1087, 1110, 1130, 1134, 1165, 1173, 1202, 1221, 1235, 1258, 1265, 1298, 1314, 1318, 1334, 1351, 1366, 1377, 1382, 1388, 1402, 1410, 1426, 1427, 1440, 1462, 1485, 1489, 1490, 1494, 1497, 1502, 1510, 1512, 1514, 1520, 1612, 1651, 1691, 2169, 3030, 3037, 3042, 3042, 3048, 3052, 3052, 3056, 3098, 3104, 3114, 3115, 3118, 3121, 3127, 3136, 3142, 3165, 3171, 3238, 3456, 3586
Zero-point energy: 934.4 kJ/mol
Entropy at 298.15 K (vibrations below 60 cm^-1 counted as 60): 602.8 J/(mol K)
Rotational constants (GHz): 0.498, 0.289, 0.235